Conformers, calculated (gas phase, atoms numbered as in the SMILES, hydrogens last, ±0.1 kcal/mol):

C[C@@H]1CC[C@@H]2[C@H](CN[C@H]2[N+](=O)[O-])C[C@@H]1F:

| conformer | shape | energy above the lowest (kcal/mol) |
| --- | --- | --- |
| 1 | N8-C9-N10-O11 -177° | 0.00 |
| 2 | N8-C9-N10-O11 -175° | 0.88 |
| 3 | N8-C9-N10-O11 34° | 3.26 |
| 4 | N8-C9-N10-O11 42° | 4.24 |
| 5 | N8-C9-N10-O11 120° | 5.59 |

O=C(CS)NCc1ccc(Cl)cc1:

| conformer | shape | energy above the lowest (kcal/mol) |
| --- | --- | --- |
| 1 | O1-C2-C3-S4 -162°; C2-C3-S4-H16 72°; O1-C2-N5-C6 4°; C2-N5-C6-C7 92°; N5-C6-C7-C8 -70° | 0.00 |
| 2 | O1-C2-C3-S4 -171°; C2-C3-S4-H16 72°; O1-C2-N5-C6 -3°; C2-N5-C6-C7 -92°; N5-C6-C7-C8 68° | 0.12 |
| 3 | O1-C2-C3-S4 -168°; C2-C3-S4-H16 73°; O1-C2-N5-C6 -5°; C2-N5-C6-C7 -89°; N5-C6-C7-C8 77° | 0.13 |
| 4 | O1-C2-C3-S4 -83°; C2-C3-S4-H16 57°; O1-C2-N5-C6 10°; C2-N5-C6-C7 89°; N5-C6-C7-C8 106° | 1.46 |
| 5 | O1-C2-C3-S4 -75°; C2-C3-S4-H16 54°; O1-C2-N5-C6 1°; C2-N5-C6-C7 -95°; N5-C6-C7-C8 -110° | 1.75 |

CC(C)(NCN)c1ccn(/C=N/c2nc[nH]n2)c1:

| conformer | shape | energy above the lowest (kcal/mol) |
| --- | --- | --- |
| 1 | C1-C2-N4-C5 -55°; C2-N4-C5-N6 -175°; N4-C5-N6-H28 -177°; C1-C2-C7-C8 171°; C9-N10-C11-N12 -179° | 0.00 |
| 2 | C1-C2-N4-C5 174°; C2-N4-C5-N6 174°; N4-C5-N6-H28 -65°; C1-C2-C7-C8 70°; C9-N10-C11-N12 -179° | 0.01 |
| 3 | C1-C2-N4-C5 -70°; C2-N4-C5-N6 -179°; N4-C5-N6-H28 -49°; C1-C2-C7-C8 179°; C9-N10-C11-N12 -180° | 0.18 |
| 4 | C1-C2-N4-C5 168°; C2-N4-C5-N6 170°; N4-C5-N6-H28 69°; C1-C2-C7-C8 -86°; C9-N10-C11-N12 0° | 0.68 |
| 5 | C1-C2-N4-C5 -49°; C2-N4-C5-N6 -168°; N4-C5-N6-H28 51°; C1-C2-C7-C8 -32°; C9-N10-C11-N12 -179° | 0.81 |